Reaction enthalpies from bond strengths, calculated (isolated molecules, 298.15 K, bond dissociation enthalpies in kJ/mol, from a machine-learned potential, ±2 kJ/mol)

COCOCCl + Cl → COCOC(Cl)Cl + [H][H]
Broken: C-H in COCOCCl 408.5, Cl-H in Cl 431.1
Formed: C-Cl in COCOC(Cl)Cl 330.9, H-H in [H][H] 435.4
ΔH = 839.6 - 766.3 = 73.3 kJ/mol

COCOCNC(C)=O + ClCl → CC(=O)NCOCOCCl + Cl
Broken: C-H in COCOCNC(C)=O 411.1, Cl-Cl in ClCl 242.0
Formed: C-Cl in CC(=O)NCOCOCCl 343.6, H-Cl in Cl 431.1
ΔH = 653.1 - 774.7 = -121.6 kJ/mol

COCOCOC(F)(F)F + ClCl → Cl + COCOC(Cl)OC(F)(F)F
Broken: H-C in COCOCOC(F)(F)F 415.7, Cl-Cl in ClCl 242.0
Formed: H-Cl in Cl 431.1, C-Cl in COCOC(Cl)OC(F)(F)F 346.8
ΔH = 657.7 - 777.9 = -120.2 kJ/mol